## Isomers, calculated (gas phase, 298.15 K)

### C11H12N2S (±0.6 kcal/mol)

isomer: ΔH relative to the lowest isomer listed (kcal/mol)
c1cnc2c3c(sc2c1)CCNCC3: 0.0
CN(C)c1nc(-c2ccccc2)cs1: 4.4
C/N=C(\CSC)c1ccc(C#N)cc1: 20.0
C#CCNC(=S)Nc1ccc(C)cc1: 37.3

### C12H22O (±0.2 kcal/mol)

CC(C)(C)[C@@H]1CCC[C@@H]2OC[C@@H]2C1: 0.0
CC(C)(C)[C@@H]1CCC[C@H]2OC[C@H]2C1: 1.4
CC(C)(C)[C@@H]1CCC[C@@H]2OC[C@H]2C1: 2.7
CC(C)(C)[C@@H]1CCC[C@H]2OC[C@@H]2C1: 3.9